Effects of one substituent (computed, gas phase, 298.15 K, machine-learned potential, ±0.5 kcal/mol)

**Bond dissociation enthalpy**

substituent: molecule | product | bond dissociation enthalpy (kcal/mol)
formyl: NCC(N)CC=O | NC[CH]CC=O + [NH2] | 88.9
H: CC(N)CN | C[CH]CN + [NH2] | 87.8
bromo: NCC(N)CBr | NC[CH]CBr + [NH2] | 84.8
ethyl: CCCC(N)CN | CCC[CH]CN + [NH2] | 87.6
acetyl: CC(=O)CC(N)CN | CC(=O)C[CH]CN + [NH2] | 88.1

methoxy: COCCCCCC(F)(F)F | COCCC[CH]CC(F)(F)F + [H] | 99.9
hydroxy: OCCCCCC(F)(F)F | OCCC[CH]CC(F)(F)F + [H] | 99.9
carbamoyl: NC(=O)CCCCCC(F)(F)F | NC(=O)CCC[CH]CC(F)(F)F + [H] | 98.9
hydroxymethyl: OCCCCCCC(F)(F)F | OCCCC[CH]CC(F)(F)F + [H] | 99.9
dimethylamino: CN(C)CCCCCC(F)(F)F | CN(C)CCC[CH]CC(F)(F)F + [H] | 99.5

**Proton affinity**

substituent: molecule | product | proton affinity (kcal/mol)
hydroxy: O=C(Cc1ccncc1)OCO | OCOC(=[OH+])Cc1ccncc1 | 197.1
bromo: O=C(Cc1ccncc1)OCBr | [OH+]=C(Cc1ccncc1)OCBr | 193.1
carboxymethyl: O=C(O)CCOC(=O)Cc1ccncc1 | O=C(O)CCOC(=[OH+])Cc1ccncc1 | 206.7
chloro: O=C(Cc1ccncc1)OCCl | [OH+]=C(Cc1ccncc1)OCCl | 193.2
trimethylsilyl: C[Si](C)(C)COC(=O)Cc1ccncc1 | C[Si](C)(C)COC(=[OH+])Cc1ccncc1 | 204.0